# Conformers (computed, isolated molecules, atoms numbered as in the SMILES, hydrogens last, from a machine-learned potential, ±0.004 eV)

## O=C/C=C/C=C/Cc1ccccc1

conformer: shape | energy above the lowest (eV)
1: O1-C2-C3-C4 -180°; C3-C4-C5-C6 -180°; C5-C6-C7-C8 0°; C6-C7-C8-C9 -89° | 0.000
2: O1-C2-C3-C4 180°; C3-C4-C5-C6 -180°; C5-C6-C7-C8 120°; C6-C7-C8-C9 102° | 0.015
3: O1-C2-C3-C4 0°; C3-C4-C5-C6 180°; C5-C6-C7-C8 0°; C6-C7-C8-C9 -89° | 0.078
4: O1-C2-C3-C4 1°; C3-C4-C5-C6 -179°; C5-C6-C7-C8 -117°; C6-C7-C8-C9 -116° | 0.095
5: O1-C2-C3-C4 0°; C3-C4-C5-C6 179°; C5-C6-C7-C8 -120°; C6-C7-C8-C9 -100° | 0.099

## O=C/C=C/C=C\Cc1ccccc1

1: O1-C2-C3-C4 179°; C3-C4-C5-C6 179°; C5-C6-C7-C8 -112°; C6-C7-C8-C9 59° | 0.000
2: O1-C2-C3-C4 -180°; C3-C4-C5-C6 179°; C5-C6-C7-C8 119°; C6-C7-C8-C9 -65° | 0.002
3: O1-C2-C3-C4 -180°; C3-C4-C5-C6 -180°; C5-C6-C7-C8 69°; C6-C7-C8-C9 -137° | 0.052
4: O1-C2-C3-C4 180°; C3-C4-C5-C6 179°; C5-C6-C7-C8 52°; C6-C7-C8-C9 -138° | 0.053
5: O1-C2-C3-C4 0°; C3-C4-C5-C6 178°; C5-C6-C7-C8 -112°; C6-C7-C8-C9 64° | 0.073

## O=C/C=C/C=C/S

1: O1-C2-C3-C4 180°; C3-C4-C5-C6 -180°; C5-C6-S7-H13 0° | 0.000
2: O1-C2-C3-C4 -180°; C3-C4-C5-C6 -180°; C5-C6-S7-H13 -177° | 0.014
3: O1-C2-C3-C4 0°; C3-C4-C5-C6 -180°; C5-C6-S7-H13 0° | 0.073
4: O1-C2-C3-C4 0°; C3-C4-C5-C6 180°; C5-C6-S7-H13 180° | 0.083
5: O1-C2-C3-C4 -179°; C3-C4-C5-C6 -19°; C5-C6-S7-H13 -3° | 0.135